## Bond dissociation enthalpy by substituent, calculated (isolated molecules, 298.15 K, ±0.6 kcal/mol)

substituent	molecule	product	bond dissociation enthalpy (kcal/mol)
hydroxymethyl	OCc1cc(Cc2ccccc2)ccn1	OCc1cc(Cc2ccccc2)c[c]n1 + [H]	108.4
vinyl	C=Cc1cc(Cc2ccccc2)ccn1	C=Cc1cc(Cc2ccccc2)c[c]n1 + [H]	106.6
fluoro	Fc1cc(Cc2ccccc2)ccn1	Fc1cc(Cc2ccccc2)c[c]n1 + [H]	108.7
methyl	Cc1cc(Cc2ccccc2)ccn1	Cc1cc(Cc2ccccc2)c[c]n1 + [H]	106.5
cyano	N#Cc1cc(Cc2ccccc2)ccn1	N#Cc1cc(Cc2ccccc2)c[c]n1 + [H]	108.1
acetyl	CC(=O)c1cc(Cc2ccccc2)ccn1	CC(=O)c1cc(Cc2ccccc2)c[c]n1 + [H]	107.6
H	c1ccc(Cc2ccncc2)cc1	[c]1cc(Cc2ccccc2)ccn1 + [H]	107.1
methylthio	CSc1cc(Cc2ccccc2)ccn1	CSc1cc(Cc2ccccc2)c[c]n1 + [H]	107.8

substituent	molecule	product	bond dissociation enthalpy (kcal/mol)
tert-butyl	CC(C)(C)c1ccc(Br)s1	CC(C)(C)c1c[c]c(Br)s1 + [H]	116.5
methylthio	CSc1ccc(Br)s1	CSc1c[c]c(Br)s1 + [H]	116.5
methylsulfonyl	CS(=O)(=O)c1ccc(Br)s1	CS(=O)(=O)c1c[c]c(Br)s1 + [H]	117.3
vinyl	C=Cc1ccc(Br)s1	C=Cc1c[c]c(Br)s1 + [H]	116.9
nitro	O=[N+]([O-])c1ccc(Br)s1	O=[N+]([O-])c1c[c]c(Br)s1 + [H]	117.4
hydroxy	Oc1ccc(Br)s1	Oc1c[c]c(Br)s1 + [H]	116.5
dimethylamino	CN(C)c1ccc(Br)s1	CN(C)c1c[c]c(Br)s1 + [H]	116.2
carbamoyl	NC(=O)c1ccc(Br)s1	NC(=O)c1c[c]c(Br)s1 + [H]	116.9